**Bonds broken and formed (computed, gas phase, 298.15 K, bond dissociation enthalpies in kJ/mol, ±2 kJ/mol)**

CC(C)(C)c1cc(C(N)=O)[nH]n1 + CCl → CC(N)=O + CC(C)(C)c1cc(Cl)[nH]n1; broken C-C in CC(C)(C)c1cc(C(N)=O)[nH]n1 459, C-Cl in CCl 350; formed C-C in CC(N)=O 367, C-Cl in CC(C)(C)c1cc(Cl)[nH]n1 420; ΔH 809 - 787 = 22 kJ/mol

CC(C)(C)c1cc(C2CC2)n[nH]1 + C → CC1CC1 + CC(C)(C)c1ccn[nH]1; broken C-C in CC(C)(C)c1cc(C2CC2)n[nH]1 494, C-H in C 438; formed C-C in CC1CC1 412, C-H in CC(C)(C)c1ccn[nH]1 489; ΔH 932 - 901 = 31 kJ/mol